# Geometry and vibrations of CC(=O)/C=C\ON=O, C4H5NO3, computed (isolated molecules, Å, at the energy minimum)

Frequencies (harmonic, cm-1): 51, 104, 119, 174, 192, 280, 329, 350, 477, 540, 607, 696, 802, 804, 823, 972, 1009, 1049, 1105, 1271, 1282, 1400, 1428, 1469, 1484, 1675, 1731, 1784, 3054, 3126, 3168, 3181, 3210
Zero-point energy: 238 kJ/mol
Entropy at 298.15 K (vibrations below 60 cm^-1 counted as 60): 382.1 J/(mol K)
Rotational constants (GHz): 6.167, 0.971, 0.843

13
CC(=O)/C=C\ON=O
H 0.273 -2.381 -0.210
N -2.225 0.594 1.790
H 1.924 1.335 -1.546
C -0.807 -0.852 0.656
C 1.123 0.967 -0.914
H 1.237 1.344 0.101
H -1.471 -1.518 1.191
O 1.982 -1.147 -1.576
C 0.173 -1.308 -0.131
O -1.064 0.470 0.861
O -2.464 1.707 1.979
H 0.161 1.326 -1.277
C 1.156 -0.537 -0.923